Calculated positions (Å) and forces (eV/Å, ±0.009), distorted molecules. Atoms in the order of the SMILES, hydrogens last

## CC(=O)OCC(=O)C[S@@](C)=O

Energy above the relaxed shape: 5.294 eV

atom x y z Fx Fy Fz
C1 0.431 0.117 3.692 -5.631 5.636 7.701
C2 0.053 -0.545 2.574 13.998 8.463 0.317
O3 -0.734 -1.180 2.300 -18.861 -13.488 -3.569
O4 0.977 -0.357 1.677 4.545 1.968 -4.618
C5 0.721 -0.867 0.308 2.866 6.027 0.759
C6 -0.398 -0.153 -0.365 -0.758 -3.598 -1.873
O7 -1.071 0.701 0.057 -1.294 3.631 2.310
C8 -0.910 -0.747 -1.668 8.721 -3.603 -0.467
S9 0.231 -0.157 -3.105 -2.043 -1.333 0.818
C10 -0.288 1.482 -2.890 -1.199 1.213 -8.579
O11 1.558 -0.282 -2.506 1.250 0.112 0.059
H12 0.180 1.312 3.580 0.722 -2.937 0.040
H13 -0.433 -0.205 4.578 2.563 0.880 -2.235
H14 1.349 0.060 4.129 2.592 -0.530 0.535
H15 0.607 -1.834 0.428 -0.786 -4.840 -0.225
H16 1.636 -0.577 -0.344 -1.240 -0.814 1.307
H17 -1.842 -0.725 -1.858 -6.675 1.227 -1.095
H18 -0.677 -1.884 -1.736 -0.051 1.632 0.352
H19 -1.372 1.636 -3.166 1.145 -0.371 0.539
H20 -0.041 1.775 -2.020 1.361 2.204 6.408
H21 0.329 2.157 -3.661 -1.227 -1.482 1.516

## CC#Cc1cccnc1C#CC

Energy above the relaxed shape: 0.422 eV

atom x y z Fx Fy Fz
C1 -2.705 1.034 -2.209 -1.795 -1.229 0.777
C2 -1.852 0.208 -1.375 3.279 -2.162 2.378
C3 -1.043 -0.465 -0.687 -3.284 2.921 -2.743
C4 -0.157 -1.200 0.121 -0.523 0.365 -0.754
C5 -0.337 -2.545 0.257 -0.081 -2.872 0.775
C6 0.535 -3.296 1.059 -0.685 1.527 -0.865
C7 1.563 -2.579 1.648 1.334 -1.655 1.004
N8 1.802 -1.299 1.544 -1.187 1.328 -1.311
C9 0.912 -0.607 0.737 2.167 0.312 2.032
C10 1.160 0.792 0.664 -0.069 1.268 -0.377
C11 1.315 1.996 0.553 -0.111 -0.912 -0.230
C12 1.541 3.425 0.364 -0.719 0.505 0.920
H13 -2.827 0.557 -3.182 0.008 0.287 -0.052
H14 -3.714 1.053 -1.711 0.763 0.073 -0.640
H15 -2.382 2.041 -2.285 0.514 0.788 -0.191
H16 -1.166 -3.062 -0.224 0.142 0.363 -0.003
H17 0.436 -4.344 1.211 -0.100 -0.499 0.015
H18 2.310 -3.130 2.239 -0.403 0.222 -0.113
H19 0.788 3.902 -0.296 0.611 -0.449 0.207
H20 2.553 3.624 0.053 0.235 0.012 -0.492
H21 1.456 3.931 1.343 -0.098 -0.191 -0.338